Calculated reaction thermochemistry (gas phase, 298.15 K, ±0.03 eV)

reaction: type | ΔH (eV) | Gibbs energy of reaction (eV)
CN(C)c1ccno1 + O[N+](=O)[O-] -> CN(C)c1cc([N+](=O)[O-])no1 + O: nitration of the aromatic ring with nitric acid | -1.010 | -0.966
CN(C)c1ccno1 + ClCl -> CN(C)c1cc(Cl)no1 + Cl: chlorination of the aromatic ring | -1.180 | -1.164
CN(C)c1ccno1 + O[N+](=O)[O-] -> CN(C)c1oncc1[N+](=O)[O-] + O: nitration of the aromatic ring with nitric acid | -1.107 | -1.053
CN(C)c1ccno1 + ClCl -> CN(CCl)c1ccno1 + Cl: chlorination of a saturated carbon | -1.367 | -1.339
CN(C)c1ccon1 + O[N+](=O)[O-] -> CN(C)c1cc([N+](=O)[O-])on1 + O: nitration of the aromatic ring with nitric acid | -0.963 | -0.916
CN(C)c1ccon1 + ClCl -> CN(C)c1nocc1Cl + Cl: chlorination of the aromatic ring | -1.024 | -0.992
CN(C)c1ccon1 + ClCl -> CN(CCl)c1ccon1 + Cl: chlorination of a saturated carbon | -1.403 | -1.382
CN(C)c1ccon1 + O[N+](=O)[O-] -> CN(C)c1nocc1[N+](=O)[O-] + O: nitration of the aromatic ring with nitric acid | -0.971 | -0.895